Conformers (calculated, isolated molecules, atoms numbered as in the SMILES, hydrogens last, machine-learned potential, ±0.004 eV):

CS(=O)(=O)[C@]12CCC[C@]1(N)C[C@H](N(O)COc1cnn[nH]1)C2:

conformer: shape, ΔE (eV)
1: C1-S2-C5-C6 -70°; C8-C9-N10-H32 168°; C11-C12-N13-O14 53°; C12-N13-O14-H37 -121°; C12-N13-C15-O16 161°; hydrogen bond N21-H···O3 1.93 Å, 0.000
2: C1-S2-C5-C6 -78°; C8-C9-N10-H32 30°; C11-C12-N13-O14 174°; C12-N13-O14-H37 155°; C12-N13-C15-O16 -177°; hydrogen bond N21-H···O4 1.95 Å, 0.023
3: C1-S2-C5-C6 8°; C8-C9-N10-H32 -53°; C11-C12-N13-O14 -167°; C12-N13-O14-H37 108°; C12-N13-C15-O16 -169°; hydrogen bond O14-H···O3 2.23 Å; hydrogen bond N21-H···O4 1.90 Å, 0.111
4: C1-S2-C5-C6 8°; C8-C9-N10-H32 -167°; C11-C12-N13-O14 -164°; C12-N13-O14-H37 103°; C12-N13-C15-O16 -70°; hydrogen bond O14-H···O4 2.09 Å; hydrogen bond N21-H···O3 1.93 Å, 0.191
5: C1-S2-C5-C6 -84°; C8-C9-N10-H32 163°; C11-C12-N13-O14 -68°; C12-N13-O14-H37 33°; C12-N13-C15-O16 -65°; hydrogen bond O14-H···O3 1.79 Å; hydrogen bond N21-H···O14 2.13 Å, 0.201

CS(=O)(=O)[C@]12CCC[C@@]1(N)C[C@H](N(O)COc1cnn[nH]1)C2:

1: C1-S2-C5-C6 -56°; C8-C9-N10-H32 -66°; C11-C12-N13-O14 -37°; C12-N13-O14-H37 -89°; C12-N13-C15-O16 68°; hydrogen bond N10-H···O14 2.13 Å; hydrogen bond O14-H···O3 1.82 Å, 0.000
2: C1-S2-C5-C6 -67°; C8-C9-N10-H32 -180°; C11-C12-N13-O14 -52°; C12-N13-O14-H37 -140°; C12-N13-C15-O16 168°, 0.047
3: C1-S2-C5-C6 -73°; C8-C9-N10-H32 -74°; C11-C12-N13-O14 178°; C12-N13-O14-H37 128°; C12-N13-C15-O16 -96°; hydrogen bond N10-H···O3 2.11 Å; hydrogen bond N21-H···N10 2.00 Å, 0.080
4: C1-S2-C5-C6 173°; C8-C9-N10-H32 -65°; C11-C12-N13-O14 -54°; C12-N13-O14-H37 -131°; C12-N13-C15-O16 167°, 0.106
5: C1-S2-C5-C6 65°; C8-C9-N10-H32 70°; C11-C12-N13-O14 -49°; C12-N13-O14-H37 -110°; C12-N13-C15-O16 -48°, 0.112

CS(=O)(=O)[C@]12CCC[C@]1(O)NC[C@](C#N)(C(=O)c1ccnnc1)C2:

1: C1-S2-C5-C6 -75°; C8-C9-O10-H34 -68°; C12-C13-C16-O17 -156°; C13-C16-C18-C19 49°; S2 on C5 axial; C6 on C5 equatorial; C8 on C9 equatorial; O10 on C9 axial; C14 on C13 equatorial; C16 on C13 axial; hydrogen bond N11-H···O3 2.21 Å, 0.000
2: C1-S2-C5-C6 136°; C8-C9-O10-H34 -48°; C12-C13-C16-O17 -3°; C13-C16-C18-C19 -16°; S2 on C5 axial; C6 on C5 equatorial; C8 on C9 equatorial; O10 on C9 axial; C14 on C13 equatorial; C16 on C13 axial, 0.169
3: C1-S2-C5-C6 -72°; C8-C9-O10-H34 -48°; C12-C13-C16-O17 -159°; C13-C16-C18-C19 -133°; S2 on C5 axial; C6 on C5 equatorial; C8 on C9 equatorial; O10 on C9 axial; C14 on C13 equatorial; C16 on C13 axial, 0.180

CS(=O)(=O)[C@]12CCC[C@]1(O)NC[C@@](C#N)(C(=O)c1ccnnc1)C2:

1: C1-S2-C5-C6 -86°; C8-C9-O10-H34 -67°; C12-C13-C16-O17 123°; C13-C16-C18-C19 -25°; S2 on C5 axial; C6 on C5 equatorial; C8 on C9 equatorial; O10 on C9 axial; C14 on C13 axial; C16 on C13 equatorial; hydrogen bond N11-H···O3 2.08 Å, 0.000
2: C1-S2-C5-C6 -86°; C8-C9-O10-H34 -66°; C12-C13-C16-O17 123°; C13-C16-C18-C19 157°; S2 on C5 axial; C6 on C5 equatorial; C8 on C9 equatorial; O10 on C9 axial; C14 on C13 axial; C16 on C13 equatorial; hydrogen bond N11-H···O3 2.08 Å, 0.021
3: C1-S2-C5-C6 -88°; C8-C9-O10-H34 -72°; C12-C13-C16-O17 -5°; C13-C16-C18-C19 -149°; S2 on C5 axial; C6 on C5 equatorial; C8 on C9 equatorial; O10 on C9 axial; C14 on C13 axial; C16 on C13 equatorial; hydrogen bond N11-H···O3 2.09 Å, 0.055
4: C1-S2-C5-C6 -88°; C8-C9-O10-H34 -72°; C12-C13-C16-O17 -4°; C13-C16-C18-C19 39°; S2 on C5 axial; C6 on C5 equatorial; C8 on C9 equatorial; O10 on C9 axial; C14 on C13 axial; C16 on C13 equatorial; hydrogen bond N11-H···O3 2.09 Å, 0.057
5: C1-S2-C5-C6 -59°; C8-C9-O10-H34 -86°; C12-C13-C16-O17 -12°; C13-C16-C18-C19 -150°, 0.116

CS(=O)(=O)[C@]12CCC[C@@]1(O)NC[C@](C#N)(C(=O)c1ccnnc1)C2:

1: C1-S2-C5-C6 -59°; C8-C9-O10-H34 -68°; C12-C13-C16-O17 -148°; C13-C16-C18-C19 -136°; hydrogen bond O10-H···O3 2.05 Å, 0.000
2: C1-S2-C5-C6 -80°; C8-C9-O10-H34 -84°; C12-C13-C16-O17 -122°; C13-C16-C18-C19 30°; S2 on C5 equatorial; C6 on C5 axial; C8 on C9 equatorial; O10 on C9 axial; C14 on C13 axial; C16 on C13 equatorial; hydrogen bond O10-H···O3 1.87 Å, 0.006
3: C1-S2-C5-C6 -64°; C8-C9-O10-H34 -73°; C12-C13-C16-O17 -146°; C13-C16-C18-C19 43°; hydrogen bond O10-H···O3 2.01 Å, 0.070
4: C1-S2-C5-C6 -164°; C8-C9-O10-H34 -43°; C12-C13-C16-O17 -102°; C13-C16-C18-C19 -4°; S2 on C5 equatorial; C6 on C5 axial; C8 on C9 equatorial; O10 on C9 axial; C14 on C13 axial; C16 on C13 equatorial; hydrogen bond O10-H···O3 2.21 Å, 0.071
5: C1-S2-C5-C6 -163°; C8-C9-O10-H34 -43°; C12-C13-C16-O17 -114°; C13-C16-C18-C19 -167°; S2 on C5 equatorial; C6 on C5 axial; C8 on C9 equatorial; O10 on C9 axial; C14 on C13 axial; C16 on C13 equatorial; hydrogen bond O10-H···O3 2.21 Å, 0.080

CS(=O)(=O)[C@]12CCC[C@@]1(O)NC[C@@](C#N)(C(=O)c1ccnnc1)C2:

1: C1-S2-C5-C6 -172°; C8-C9-O10-H34 -48°; C12-C13-C16-O17 132°; C13-C16-C18-C19 -36°; hydrogen bond O10-H···O4 2.13 Å, 0.000
2: C1-S2-C5-C6 -78°; C8-C9-O10-H34 -87°; C12-C13-C16-O17 137°; C13-C16-C18-C19 -38°; S2 on C5 equatorial; C6 on C5 axial; C8 on C9 equatorial; O10 on C9 axial; C14 on C13 equatorial; C16 on C13 axial; hydrogen bond O10-H···O3 1.88 Å, 0.002
3: C1-S2-C5-C6 174°; C8-C9-O10-H34 53°; C12-C13-C16-O17 -11°; C13-C16-C18-C19 28°; S2 on C5 equatorial; C6 on C5 axial; C8 on C9 equatorial; O10 on C9 axial; C14 on C13 equatorial; C16 on C13 axial, 0.096
4: C1-S2-C5-C6 -56°; C8-C9-O10-H34 -70°; C12-C13-C16-O17 118°; C13-C16-C18-C19 166°; hydrogen bond O10-H···O3 1.99 Å, 0.116
5: C1-S2-C5-C6 -54°; C8-C9-O10-H34 67°; C12-C13-C16-O17 -3°; C13-C16-C18-C19 -160°; S2 on C5 equatorial; C6 on C5 axial; C8 on C9 equatorial; O10 on C9 axial; C14 on C13 equatorial; C16 on C13 axial, 0.201